# Computed enthalpies of homolysis (gas phase, 298.15 K, machine-learned potential, ±0.5 kcal/mol)

## CC(=O)CC(Br)CCCC(=O)O

bond: radicals formed; enthalpy of homolysis (kcal/mol)
C-C: [CH3] + O=[C]CC(Br)CCCC(=O)O; 84.9
C-C: C[C]=O + [CH2]C(Br)CCCC(=O)O; 80.8
C-C: [CH2]C(C)=O + O=C(O)CCC[CH]Br; 82.9
C-Br: CC(=O)C[CH]CCCC(=O)O + [Br]; 71.0
C-C: CC(=O)C[CH]Br + [CH2]CCC(=O)O; 89.5
C-C: [CH2]C(Br)CC(C)=O + [CH2]CC(=O)O; 87.6
C-C: [CH2]CC(Br)CC(C)=O + [CH2]C(=O)O; 85.9
C-C: [CH2]CCC(Br)CC(C)=O + O=[C]O; 92.8
C-O: CC(=O)CC(Br)CCC[C]=O + [OH]; 109.3
C-H: [CH2]C(=O)CC(Br)CCCC(=O)O + [H]; 96.5
C-H: CC(=O)[CH]C(Br)CCCC(=O)O + [H]; 91.6
C-H: CC(=O)C[C](Br)CCCC(=O)O + [H]; 97.1
C-H: CC(=O)CC(Br)[CH]CCC(=O)O + [H]; 95.9
C-H: CC(=O)CC(Br)C[CH]CC(=O)O + [H]; 99.3
C-H: CC(=O)CC(Br)CC[CH]C(=O)O + [H]; 93.7
O-H: CC(=O)CC(Br)CCCC([O])=O + [H]; 109.6

## CN(C)CNCC(N)=O

C-N: [CH3] + C[N]CNCC(N)=O; 78.1
C-N: C[N]C + [CH2]NCC(N)=O; 75.3
C-N: [CH2]N(C)C + [NH]CC(N)=O; 76.5
C-N: CN(C)C[NH] + [CH2]C(N)=O; 81.3
C-C: [CH2]NCN(C)C + N[C]=O; 81.4
C-N: CN(C)CNC[C]=O + [NH2]; 98.8
C-H: [CH2]N(C)CNCC(N)=O + [H]; 93.0
C-H: CN(C)[CH]NCC(N)=O + [H]; 91.5
N-H: CN(C)C[N]CC(N)=O + [H]; 94.1
C-H: CN(C)CN[CH]C(N)=O + [H]; 85.8
N-H: CN(C)CNCC([NH])=O + [H]; 114.1